Bonds broken and formed (calculated, isolated molecules, 298.15 K, bond dissociation enthalpies in kJ/mol, ±2 kJ/mol)

CSC(C)(C)CN(C)C + methane (C) → CSC(C)(C)C + trimethylamine (CN(C)C)
Broken: C-C in CSC(C)(C)CN(C)C 302, C-H in methane (C) 438
Formed: C-C in CSC(C)(C)C 346, C-H in trimethylamine (CN(C)C) 387
ΔH = 740 - 733 = 7 kJ/mol